Conformers, computed (isolated molecules, atoms numbered as in the SMILES, hydrogens last, machine-learned potential, ±0.4 kJ/mol)

C1=C(c2ccco2)[C@H]1C1CC1:

conformer: shape | ΔE (kJ/mol)
1: C1-C2-C3-C4 -180°; C2-C8-C9-C10 2° | 0.0
2: C1-C2-C3-C4 175°; C2-C8-C9-C10 177° | 1.3
3: C1-C2-C3-C4 -2°; C2-C8-C9-C10 176° | 5.7

C=C(C)c1ccc(SC)cc1:

1: C1-C2-C4-C5 -19°; C6-C7-S8-C9 -179° | 0.0
2: C1-C2-C4-C5 -154°; C6-C7-S8-C9 177° | 0.2

NC(=O)[C@@H]1CC[C@H]([N+](=O)[O-])CC1:

1: H13-N1-C2-O3 169°; N1-C2-C4-C5 -51°; C6-C7-N8-O9 -47°; C2 on C4 axial; N8 on C7 equatorial | 0.0
2: H13-N1-C2-O3 3°; N1-C2-C4-C5 -118°; C6-C7-N8-O9 -149°; C2 on C4 equatorial; N8 on C7 axial | 0.7
3: H13-N1-C2-O3 -180°; N1-C2-C4-C5 62°; C6-C7-N8-O9 -62°; C2 on C4 equatorial; N8 on C7 axial | 4.8
4: H13-N1-C2-O3 179°; N1-C2-C4-C5 64°; C6-C7-N8-O9 -61°; C2 on C4 axial; N8 on C7 equatorial | 14.0
5: H13-N1-C2-O3 175°; N1-C2-C4-C5 -163°; C6-C7-N8-O9 -92° | 17.2